# Electron affinities of radicals, calculated (isolated molecules, 298.15 K, ±0.5 kcal/mol)

radical: anion, electron affinity (kcal/mol)
[C]#CCC(CCC#N)C(C)=O: [C-]#CCC(CCC#N)C(C)=O, 81.2
C#CC[C](CCC#N)C(C)=O: C#CC[C-](CCC#N)C(C)=O, 51.5
C#CCC(C[CH]C#N)C(C)=O: C#CCC(C[CH-]C#N)C(C)=O, 42.4
C#CCC(CCC#N)C([CH2])=O: C#CCC(CCC#N)C([CH2-])=O, 55.0